**Bond strengths of CCN=CCSC, computed (gas phase, 298.15 K, from a machine-learned potential, ±1.8 kJ/mol)**

bond: radicals formed; bond dissociation enthalpy (kJ/mol)
C-S: [CH2]C=NCC + C[S]; 263.8
C-S: CCN=CC[S] + methyl radical, [CH3]; 313.9
C-N: ethyl radical, [CH2]C + CSCC=[N]; 316.6
C-C: methyl radical, [CH3] + [CH2]N=CCSC; 328.6
C-C: [CH]=NCC + [CH2]SC; 348.8
C-H: CCN=C[CH]SC + hydrogen atom, [H]; 352.9
C-H: C[CH]N=CCSC + hydrogen atom, [H]; 358.0
C-H: [CH2]SCC=NCC + hydrogen atom, [H]; 393.7
C-H: CCN=[C]CSC + hydrogen atom, [H]; 410.4
C-H: [CH2]CN=CCSC + hydrogen atom, [H]; 428.2